**Enthalpies of homolysis (calculated, isolated molecules, 298.15 K, ±0.018 eV)**

C=CCC[SiH2]CO:

| bond | radicals formed | enthalpy of homolysis (eV) |
| --- | --- | --- |
| C-C | vinyl radical, [CH]=C + [CH2]C[SiH2]CO | 4.217 |
| C-C | allyl radical, [CH2]C=C + [CH2][SiH2]CO | 3.104 |
| C-Si | [CH2]CC=C + OC[SiH2] | 3.802 |
| C-Si | C=CCC[SiH2] + [CH2]O | 3.458 |
| C-O | [CH2][SiH2]CCC=C + hydroxyl radical, [OH] | 3.760 |
| C-H | [CH]=CCC[SiH2]CO + hydrogen atom, [H] | 4.818 |
| C-H | C=[C]CC[SiH2]CO + hydrogen atom, [H] | 4.644 |
| C-H | C=C[CH]C[SiH2]CO + hydrogen atom, [H] | 3.530 |
| C-H | C=CC[CH][SiH2]CO + hydrogen atom, [H] | 4.171 |
| Si-H | C=CCC[SiH]CO + hydrogen atom, [H] | 4.034 |
| C-H | C=CCC[SiH2][CH]O + hydrogen atom, [H] | 3.790 |
| O-H | C=CCC[SiH2]C[O] + hydrogen atom, [H] | 4.137 |

C=CCC[SiH2]OC:

| bond | radicals formed | enthalpy of homolysis (eV) |
| --- | --- | --- |
| C-C | vinyl radical, [CH]=C + [CH2]C[SiH2]OC | 4.244 |
| C-C | allyl radical, [CH2]C=C + [CH2][SiH2]OC | 3.128 |
| C-Si | [CH2]CC=C + CO[SiH2] | 3.871 |
| O-Si | C=CCC[SiH2] + methoxy radical, C[O] | 4.992 |
| C-O | C=CCC[SiH2][O] + methyl radical, [CH3] | 4.074 |
| C-H | [CH]=CCC[SiH2]OC + hydrogen atom, [H] | 4.818 |
| C-H | C=[C]CC[SiH2]OC + hydrogen atom, [H] | 4.658 |
| C-H | C=C[CH]C[SiH2]OC + hydrogen atom, [H] | 3.608 |
| C-H | C=CC[CH][SiH2]OC + hydrogen atom, [H] | 4.225 |
| Si-H | C=CCC[SiH]OC + hydrogen atom, [H] | 4.057 |
| C-H | [CH2]O[SiH2]CCC=C + hydrogen atom, [H] | 4.194 |

C=CC[SiH2]CC:

| bond | radicals formed | enthalpy of homolysis (eV) |
| --- | --- | --- |
| C-C | vinyl radical, [CH]=C + [CH2][SiH2]CC | 4.301 |
| C-Si | allyl radical, [CH2]C=C + CC[SiH2] | 3.224 |
| C-Si | C=CC[SiH2] + ethyl radical, [CH2]C | 3.780 |
| C-C | [CH2][SiH2]CC=C + methyl radical, [CH3] | 3.750 |
| C-H | [CH]=CC[SiH2]CC + hydrogen atom, [H] | 4.838 |
| C-H | C=[C]C[SiH2]CC + hydrogen atom, [H] | 4.635 |
| C-H | C=C[CH][SiH2]CC + hydrogen atom, [H] | 3.752 |
| Si-H | C=CC[SiH]CC + hydrogen atom, [H] | 4.031 |
| C-H | C=CC[SiH2][CH]C + hydrogen atom, [H] | 4.209 |
| C-H | [CH2]C[SiH2]CC=C + hydrogen atom, [H] | 4.271 |

C=CC[SiH2]S:

| bond | radicals formed | enthalpy of homolysis (eV) |
| --- | --- | --- |
| C-C | vinyl radical, [CH]=C + [CH2][SiH2]S | 4.312 |
| C-Si | allyl radical, [CH2]C=C + [SiH2]S | 3.180 |
| S-Si | C=CC[SiH2] + sulfanyl radical, [SH] | 3.992 |
| C-H | [CH]=CC[SiH2]S + hydrogen atom, [H] | 4.836 |
| C-H | C=[C]C[SiH2]S + hydrogen atom, [H] | 4.661 |
| C-H | C=C[CH][SiH2]S + hydrogen atom, [H] | 3.785 |
| Si-H | C=CC[SiH]S + hydrogen atom, [H] | 3.942 |
| S-H | C=CC[SiH2][S] + hydrogen atom, [H] | 3.917 |

C=C[SiH2]C:

| bond | radicals formed | enthalpy of homolysis (eV) |
| --- | --- | --- |
| C-Si | vinyl radical, [CH]=C + C[SiH2] | 4.245 |
| C-Si | C=C[SiH2] + methyl radical, [CH3] | 3.826 |
| C-H | [CH]=C[SiH2]C + hydrogen atom, [H] | 4.659 |
| C-H | C=[C][SiH2]C + hydrogen atom, [H] | 4.427 |
| Si-H | C=C[SiH]C + hydrogen atom, [H] | 3.958 |
| C-H | [CH2][SiH2]C=C + hydrogen atom, [H] | 4.403 |

C=C[SiH2]CCF:

| bond | radicals formed | enthalpy of homolysis (eV) |
| --- | --- | --- |
| C-Si | vinyl radical, [CH]=C + FCC[SiH2] | 4.255 |
| C-Si | C=C[SiH2] + [CH2]CF | 3.760 |
| C-C | [CH2][SiH2]C=C + [CH2]F | 3.898 |
| C-F | [CH2]C[SiH2]C=C + fluorine atom, [F] | 4.829 |
| C-H | [CH]=C[SiH2]CCF + hydrogen atom, [H] | 4.667 |
| C-H | C=[C][SiH2]CCF + hydrogen atom, [H] | 4.434 |
| Si-H | C=C[SiH]CCF + hydrogen atom, [H] | 3.967 |
| C-H | C=C[SiH2][CH]CF + hydrogen atom, [H] | 4.294 |
| C-H | C=C[SiH2]C[CH]F + hydrogen atom, [H] | 4.270 |

C=C[SiH2]CS(C)=O:

| bond | radicals formed | enthalpy of homolysis (eV) |
| --- | --- | --- |
| C-Si | vinyl radical, [CH]=C + CS(=O)C[SiH2] | 4.277 |
| C-Si | C=C[SiH2] + [CH2]S(C)=O | 3.797 |
| C-S | [CH2][SiH2]C=C + C[S]=O | 2.328 |
| C-S | C=C[SiH2]C[S]=O + methyl radical, [CH3] | 2.340 |
| C-H | [CH]=C[SiH2]CS(C)=O + hydrogen atom, [H] | 4.702 |
| C-H | C=[C][SiH2]CS(C)=O + hydrogen atom, [H] | 4.444 |
| Si-H | C=C[SiH]CS(C)=O + hydrogen atom, [H] | 3.958 |
| C-H | C=C[SiH2][CH]S(C)=O + hydrogen atom, [H] | 4.155 |
| C-H | [CH2]S(=O)C[SiH2]C=C + hydrogen atom, [H] | 4.364 |

CC#C[SiH2]CCl:

| bond | radicals formed | enthalpy of homolysis (eV) |
| --- | --- | --- |
| C-C | methyl radical, [CH3] + [C]#C[SiH2]CCl | 5.443 |
| C-Si | [C]#CC + [SiH2]CCl | 5.635 |
| C-Si | CC#C[SiH2] + [CH2]Cl | 3.630 |
| C-Cl | [CH2][SiH2]C#CC + chlorine atom, [Cl] | 3.504 |
| C-H | [CH2]C#C[SiH2]CCl + hydrogen atom, [H] | 3.936 |
| Si-H | CC#C[SiH]CCl + hydrogen atom, [H] | 3.989 |
| C-H | CC#C[SiH2][CH]Cl + hydrogen atom, [H] | 4.114 |